**Reaction enthalpies from bond strengths, calculated (gas phase, 298.15 K, bond dissociation enthalpies in kJ/mol, machine-learned potential, ±2 kJ/mol)**

CS(=O)(=O)c1cocc1C1CC1 + ClCl (chlorine) -> Cl (hydrogen chloride) + O=S(=O)(CCl)c1cocc1C1CC1: ΔH -98 kJ/mol
  broken: H-C in CS(=O)(=O)c1cocc1C1CC1 437, Cl-Cl in ClCl (chlorine) 242
  formed: H-Cl in Cl (hydrogen chloride) 431, C-Cl in O=S(=O)(CCl)c1cocc1C1CC1 346